# Computed bond strengths (isolated molecules, 298.15 K, machine-learned potential, ±2 kJ/mol)

## C#CC1CCCCC1OC

bond: radicals formed, bond dissociation enthalpy (kJ/mol)
C-H: [C]#CC1CCCCC1OC + hydrogen atom ([H]), 556.1
C-C: [C]#C + COC1[CH]CCCC1, 521.2
C-H: C#CC1[CH]CCCC1OC + hydrogen atom ([H]), 420.6
C-H: C#CC1CCC[CH]C1OC + hydrogen atom ([H]), 416.6
C-H: C#CC1C[CH]CCC1OC + hydrogen atom ([H]), 415.8
C-H: C#CC1CC[CH]CC1OC + hydrogen atom ([H]), 415.4
C-H: C#CC1CCCC[C]1OC + hydrogen atom ([H]), 399.4
C-H: C#CC1CCCCC1O[CH2] + hydrogen atom ([H]), 398.1
C-H: C#C[C]1CCCCC1OC + hydrogen atom ([H]), 368.2
C-O: C#CC1[CH]CCCC1 + methoxy radical (C[O]), 364.3
C-O: C#CC1CCCCC1[O] + methyl radical ([CH3]), 349.2

## N#Cc1ccc(C=NOC(=O)CC2CC2)cc1

C-C: [C]#N + O=C(CC1CC1)ON=Cc1cc[c]cc1, 557.6
C-H: N#Cc1[c]cc(C=NOC(=O)CC2CC2)cc1 + hydrogen atom ([H]), 479.9
C-H: N#Cc1c[c]c(C=NOC(=O)CC2CC2)cc1 + hydrogen atom ([H]), 476.1
C-C: N#Cc1cc[c]cc1 + [CH]=NOC(=O)CC1CC1, 468.8
C-H: N#Cc1ccc(C=NOC(=O)CC2[CH]C2)cc1 + hydrogen atom ([H]), 455.8
C-H: N#Cc1ccc(C=NOC(=O)C[C]2CC2)cc1 + hydrogen atom ([H]), 446.9
C-H: N#Cc1ccc([C]=NOC(=O)CC2CC2)cc1 + hydrogen atom ([H]), 439.7
C-C: [CH2]C(=O)ON=Cc1ccc(C#N)cc1 + [CH]1CC1, 396.4
C-H: N#Cc1ccc(C=NOC(=O)[CH]C2CC2)cc1 + hydrogen atom ([H]), 375.9
C-C: N#Cc1ccc(C=NO[C]=O)cc1 + [CH2]C1CC1, 373.5
C-O: N#Cc1ccc(C=N[O])cc1 + O=[C]CC1CC1, 300.8
N-O: [N]=Cc1ccc(C#N)cc1 + [O]C(=O)CC1CC1, 218.5

## CN(C)C(N)C(=O)NCC=O

N-H: CN(C)C(N)C(=O)[N]CC=O + hydrogen atom ([H]), 473.0
C-N: CN(C)C(N)[C]=O + [NH]CC=O, 421.4
N-H: CN(C)C([NH])C(=O)NCC=O + hydrogen atom ([H]), 421.2
C-H: [CH2]N(C)C(N)C(=O)NCC=O + hydrogen atom ([H]), 391.4
C-N: CN(C)C(N)C([NH])=O + [CH2]C=O, 385.3
C-H: CN(C)C(N)C(=O)NC[C]=O + hydrogen atom ([H]), 376.4
C-C: CN(C)[CH]N + O=[C]NCC=O, 349.8
C-H: CN(C)[C](N)C(=O)NCC=O + hydrogen atom ([H]), 346.1
C-N: methyl radical ([CH3]) + C[N]C(N)C(=O)NCC=O, 336.1
C-H: CN(C)C(N)C(=O)N[CH]C=O + hydrogen atom ([H]), 333.7
C-N: CN(C)[CH]C(=O)NCC=O + amino radical ([NH2]), 329.2
C-C: [CH2]NC(=O)C(N)N(C)C + formyl radical ([CH]=O), 320.7
C-N: C[N]C + N[CH]C(=O)NCC=O, 293.8